Bonds broken and formed, computed (isolated molecules, 298.15 K, bond dissociation enthalpies in kcal/mol, machine-learned potential, ±0.6 kcal/mol)

CCCC(=O)OCN(C)C + Br → CCCC(=O)Br + CN(C)CO
Broken: C-O in CCCC(=O)OCN(C)C 100.0, Br-H in Br 87.2
Formed: C-Br in CCCC(=O)Br 69.9, O-H in CN(C)CO 104.8
ΔH = 187.2 - 174.7 = 12.5 kcal/mol

N#CC(CCl)C(=O)NC[N+](=O)[O-] + [H][H] → NC[N+](=O)[O-] + N#CC(C=O)CCl
Broken: N-C in N#CC(CCl)C(=O)NC[N+](=O)[O-] 100.0, H-H in [H][H] 104.1
Formed: N-H in NC[N+](=O)[O-] 101.5, C-H in N#CC(C=O)CCl 91.5
ΔH = 204.1 - 193.0 = 11.1 kcal/mol

C#Cc1coc(C(=O)OC)n1 + OO → C#Cc1coc(C(=O)O)n1 + COO
Broken: C-O in C#Cc1coc(C(=O)OC)n1 100.8, O-O in OO 50.1
Formed: C-O in C#Cc1coc(C(=O)O)n1 110.2, O-O in COO 44.1
ΔH = 150.9 - 154.3 = -3.4 kcal/mol

Fc1c(C=Cc2cccc3c2CNCC3)n[nH]c1C(F)(F)F + CCl → C + Fc1c(C=Cc2c(Cl)ccc3c2CNCC3)n[nH]c1C(F)(F)F
Broken: H-C in Fc1c(C=Cc2cccc3c2CNCC3)n[nH]c1C(F)(F)F 112.2, C-Cl in CCl 83.6
Formed: H-C in C 104.7, C-Cl in Fc1c(C=Cc2c(Cl)ccc3c2CNCC3)n[nH]c1C(F)(F)F 94.4
ΔH = 195.8 - 199.1 = -3.3 kcal/mol